Computed geometry of CO[C@H](O)C[C@H]1SCO[C@@]2(C(F)F)C[C@]([N+](=O)[O-])(C(F)(F)F)[C@@H]12, C11H14F5NO5S (gas phase, Å, at the energy minimum)

Rotational constants (GHz): 0.266, 0.244, 0.209

37
CO[C@H](O)C[C@H]1SCO[C@@]2(C(F)F)C[C@]([N+](=O)[O-])(C(F)(F)F)[C@@H]12
C 0.0019 1.6058 -3.5556
O -0.8103 0.8250 -2.6934
C -0.3096 -0.4689 -2.5028
O -0.3429 -1.2302 -3.6800
C -1.1307 -1.1168 -1.4012
C -1.2227 -0.2608 -0.1447
S -2.3953 -0.9811 1.0391
C -2.2665 0.3905 2.1944
O -0.9716 0.5044 2.7646
C 0.0791 0.8280 1.8834
C 0.2183 2.3328 1.8026
F -0.8440 2.8644 1.1408
F 1.3289 2.6632 1.0945
C 1.3325 0.0517 2.3209
C 1.0891 -0.9546 1.1843
N 0.4823 -2.2573 1.6684
O 0.1277 -3.0350 0.7988
O 0.4134 -2.4518 2.8652
C 2.3236 -1.3191 0.3652
F 2.0424 -1.9368 -0.7753
F 3.1371 -2.1016 1.0745
F 2.9974 -0.2063 0.0528
C 0.1010 0.0607 0.5303
H 1.0110 1.7037 -3.1458
H 0.0620 1.1616 -4.5480
H -0.4580 2.5866 -3.6177
H 0.7524 -0.4186 -2.2475
H -1.2654 -1.3879 -3.9006
H -2.1462 -1.2573 -1.7826
H -0.7125 -2.0969 -1.1841
H -1.6374 0.7057 -0.4372
H -2.5572 1.3145 1.6953
H -2.9378 0.1872 3.0225
H 0.2767 2.7957 2.7869
H 1.2727 -0.3656 3.3192
H 2.2536 0.6065 2.1699
H 0.7051 0.6583 -0.1570